# Calculated reaction enthalpies from bond strengths (isolated molecules, 298.15 K, bond dissociation enthalpies in kJ/mol, ±2 kJ/mol)

Cc1cccc(C(=O)Nc2ccccc2)c1 + hydrogen chloride (Cl) → Cc1cc(Cl)cc(C(=O)Nc2ccccc2)c1 + hydrogen ([H][H]); broken C-H in Cc1cccc(C(=O)Nc2ccccc2)c1 471.5, Cl-H in hydrogen chloride (Cl) 431.1; formed C-Cl in Cc1cc(Cl)cc(C(=O)Nc2ccccc2)c1 404.4, H-H in hydrogen ([H][H]) 435.4; ΔH 902.6 - 839.8 = 62.8 kJ/mol

CC(CN)c1ccc([N+](=O)[O-])cc1 + ammonia (N) → NCC(CN)c1ccc([N+](=O)[O-])cc1 + hydrogen ([H][H]); broken C-H in CC(CN)c1ccc([N+](=O)[O-])cc1 424.8, N-H in ammonia (N) 448.6; formed C-N in NCC(CN)c1ccc([N+](=O)[O-])cc1 358.0, H-H in hydrogen ([H][H]) 435.4; ΔH 873.4 - 793.4 = 80.0 kJ/mol

C#CCOC(=N)CC=C + water (O) → C=CCC(=N)O + hydroxymethylacetylene (C#CCO); broken C-O in C#CCOC(=N)CC=C 417.4, O-H in water (O) 496.4; formed C-O in C=CCC(=N)O 455.6, O-H in hydroxymethylacetylene (C#CCO) 444.8; ΔH 913.8 - 900.4 = 13.4 kJ/mol